# Geometry, calculated (gas phase, Å, at the energy minimum)

28
C8H10N6O3S
H 1.21 -2.33 -3.10
N 0.89 1.21 1.35
C -1.83 -1.77 0.59
C 1.52 3.08 -0.00
H 1.43 4.16 -0.01
H 0.98 1.00 2.33
N 0.06 -2.22 -0.82
H -0.10 -2.88 1.09
C 0.22 0.27 0.59
O 1.49 -3.88 -0.24
O -0.32 0.51 -0.47
N 0.67 2.55 1.05
S -2.64 4.16 0.83
C -3.01 -1.60 0.69
H -0.22 -1.55 -1.52
N -2.71 2.83 1.81
H 1.24 2.68 -0.98
C 1.45 -3.23 -2.54
O 0.33 -0.93 1.17
H -4.06 -1.44 0.78
C -0.38 -2.01 0.51
H 0.93 -4.07 -3.00
H 2.51 -3.43 -2.59
H 2.55 2.80 0.23
C 1.03 -3.15 -1.10
N -1.07 4.02 0.44
C -0.64 2.96 1.08
N -1.55 2.27 1.86

Structure: C#C[C@@H](NC(C)=O)OC(=O)NN(C)c1nnsn1

42
C13H20BN3O4S
H 3.00 -2.97 -1.03
C 0.88 -2.66 -0.97
H 3.64 -5.19 -1.67
H -2.02 2.31 3.00
H -4.00 -1.56 -3.98
H -1.82 -3.04 -0.70
C -2.10 2.85 2.05
H -3.10 2.68 1.66
H 1.11 2.18 0.93
C -1.43 -1.01 -0.31
S 0.60 -4.08 0.20
O 3.02 -5.35 -2.38
C -2.48 -1.92 -2.34
O 0.18 4.97 1.15
H 1.22 -5.36 -3.92
H -0.25 -3.11 -2.60
C 2.13 5.62 2.78
C 0.37 2.61 1.61
H 1.02 -1.79 -0.34
O 1.71 4.26 2.63
N -1.52 -1.25 0.99
C -1.23 0.96 0.66
N -1.39 -0.04 1.56
C -1.04 2.39 1.06
H -0.28 -3.45 0.98
C -1.24 0.36 -0.58
H 2.33 -2.16 -2.44
H -1.99 3.91 2.26
H -1.14 0.84 -1.54
C -3.28 -1.73 -3.21
H -1.47 0.04 2.56
C 0.71 4.07 1.76
H -1.14 2.99 0.15
C 2.17 -2.98 -1.74
H 2.92 5.60 3.52
N -0.18 -2.38 -1.90
C -1.49 -2.16 -1.28
H 1.30 6.24 3.11
O 1.16 -4.50 -3.50
B 2.13 -4.33 -2.55
H 0.50 2.12 2.57
H 2.50 6.00 1.83

Structure: C#C[C@@H](N[C@@H](S)CB(O)O)c1cc([C@@H](C)CC(=O)OC)[nH]n1

42
C13H20BN3O4S
H -1.13 1.60 -7.34
O -1.14 -0.01 -4.05
H -2.79 0.41 -2.17
H 2.00 -2.23 3.96
H -0.42 -0.89 -2.41
B 0.86 -1.06 4.95
O 0.59 -0.44 6.13
H -1.02 2.60 -1.01
C 2.00 -1.10 1.30
H 2.81 -1.64 0.81
C 1.12 -0.52 0.22
H -0.36 0.21 -6.52
O 1.89 -1.95 4.89
H 0.31 0.24 3.28
H -1.22 3.09 -3.31
H 3.64 1.59 3.32
H -0.65 -1.41 1.74
S -0.89 -3.29 3.08
H -3.24 2.10 -1.99
H -2.12 0.44 -6.41
C -1.14 1.72 -1.64
C -0.97 1.19 -4.16
C -0.04 -1.76 2.59
H 0.36 2.38 -3.06
C -0.71 2.16 -3.04
H 0.61 1.57 0.80
C 0.51 0.74 0.13
H 1.25 -2.95 1.59
C 2.63 -0.04 2.10
H -1.07 -0.53 4.01
O -0.98 1.81 -5.34
N 0.77 -1.31 -0.79
C -0.04 -0.71 3.69
C -0.24 0.69 -1.03
C 3.17 0.83 2.74
C -2.61 1.31 -1.59
N 1.32 -2.10 2.15
H 1.22 -0.70 6.81
C -1.16 0.95 -6.48
H -2.91 1.12 -0.56
N -0.06 -0.56 -1.53
H -0.11 -3.55 4.14

Structure: C#C[C@@H](N[C@@H](S)CB(O)O)c1cc([C@H](C)CC(=O)OC)[nH]n1

42
C13H20BN3O4S
B 2.36 2.96 1.63
O 1.97 -3.78 -2.39
C -2.55 -3.31 -0.73
H -3.19 -3.03 0.11
H -0.36 -2.78 -2.44
O 1.75 -3.43 -0.19
H -0.79 -3.66 0.45
C -1.71 -0.51 -0.15
H -2.71 -0.48 -0.54
O 3.40 3.68 2.16
C 1.25 -3.54 -1.29
H -2.87 -2.74 -1.60
H 1.54 1.18 1.61
N 0.25 -1.15 0.54
H 0.13 4.35 2.38
H -2.71 -4.37 -0.94
H -0.95 2.52 -0.44
H 3.77 -2.94 -1.78
H -0.52 -4.45 -1.95
C -0.04 3.91 1.39
N -0.75 2.68 1.62
C -0.98 0.56 0.38
H 3.40 4.59 1.87
C 3.39 -3.87 -2.17
S -1.13 5.13 0.48
H 3.81 -4.08 -3.15
N 0.22 0.17 0.80
H 1.10 3.08 -0.22
C -0.88 -1.61 -0.03
H 1.07 -1.70 0.76
C 1.29 3.67 0.68
H 1.67 4.63 0.33
C -4.00 2.34 0.43
C -1.35 2.03 0.45
H -5.05 2.49 0.44
C -1.09 -3.05 -0.41
C -0.22 -3.46 -1.60
H -0.17 6.03 0.24
H -1.45 2.78 2.35
H 3.61 -4.68 -1.48
O 2.30 1.66 1.98
C -2.81 2.19 0.41

Structure: C#C[C@@H](N[C@H](S)CB(O)O)c1cc([C@@H](C)CC(=O)OC)[nH]n1

42
C13H20BN3O4S
C -2.11 4.44 -0.11
H 4.01 -1.12 -0.43
C -3.43 0.62 -2.38
H 2.69 0.87 2.50
C -3.08 -0.80 -1.95
H 2.95 1.07 0.04
H 0.28 -1.29 1.40
H -2.05 5.49 0.06
H 0.73 2.30 -0.69
C 2.92 -1.01 -0.43
C 2.77 -1.23 2.61
C 3.07 0.05 1.88
H 2.41 -2.54 4.85
H -2.62 2.48 -2.43
H 4.15 0.17 1.85
C -1.03 1.10 -0.01
C 3.40 -2.58 4.41
C 2.50 0.16 0.45
H -0.57 -2.86 -2.81
B -1.67 -1.31 -2.46
C -2.25 1.81 -0.53
H 3.48 -3.47 3.80
H 2.48 -1.94 -0.08
C 0.32 1.44 -0.19
H -3.85 -1.48 -2.30
H 2.59 -0.84 -1.45
O -1.46 -2.66 -2.52
C -2.17 3.25 -0.28
H -5.26 2.17 -2.34
O 3.64 -1.41 3.61
H 4.16 -2.56 5.18
H -0.93 0.45 -2.67
H -3.49 0.67 -3.46
N -2.41 1.59 -1.99
S -5.12 0.98 -1.74
H -3.12 1.42 -0.00
O -0.66 -0.47 -2.83
N 0.09 -0.45 0.87
O 1.87 -2.00 2.38
H -3.08 -0.87 -0.85
N -1.17 -0.04 0.65
C 1.02 0.41 0.39

Structure: C#C[C@@H](N[C@H](S)CB(O)O)c1cc([C@H](C)CC(=O)OC)[nH]n1